Conformers, computed (gas phase, atoms numbered as in the SMILES, hydrogens last, ±0.1 kcal/mol)

C=C(/C=C\CCl)CC:

conformer: shape | ΔE (kcal/mol)
1: C1-C2-C3-C4 47°; C3-C4-C5-Cl6 -104°; C1-C2-C7-C8 -114° | 0.00
2: C1-C2-C3-C4 47°; C3-C4-C5-Cl6 -105°; C1-C2-C7-C8 1° | 0.23
3: C1-C2-C3-C4 52°; C3-C4-C5-Cl6 124°; C1-C2-C7-C8 -114° | 0.32
4: C1-C2-C3-C4 -50°; C3-C4-C5-Cl6 -128°; C1-C2-C7-C8 -2° | 0.62
5: C1-C2-C3-C4 -48°; C3-C4-C5-Cl6 -131°; C1-C2-C7-C8 -109° | 1.08

O=C(O)c1nc2cc(OC(F)(F)F)ccc2[nH]1:

1: O1-C2-O3-H18 -180°; O1-C2-C4-N5 180°; C7-C8-O9-C10 90°; C8-O9-C10-F11 -61°; hydrogen bond O3-H···N5 2.16 Å | 0.00
2: O1-C2-O3-H18 180°; O1-C2-C4-N5 -180°; C7-C8-O9-C10 0°; C8-O9-C10-F11 180°; hydrogen bond O3-H···N5 2.16 Å | 0.54
3: O1-C2-O3-H18 180°; O1-C2-C4-N5 -180°; C7-C8-O9-C10 -178°; C8-O9-C10-F11 60°; hydrogen bond O3-H···N5 2.16 Å | 1.20
4: O1-C2-O3-H18 0°; O1-C2-C4-N5 -180°; C7-C8-O9-C10 0°; C8-O9-C10-F11 61° | 2.92

C=C[C@H](C#CC)O/C=C/OC:

1: C1-C2-C3-C4 -6°; C2-C3-O7-C8 65°; C3-O7-C8-C9 -136°; C8-C9-O10-C11 -2° | 0.00
2: C1-C2-C3-C4 -116°; C2-C3-O7-C8 -177°; C3-O7-C8-C9 130°; C8-C9-O10-C11 2° | 0.33
3: C1-C2-C3-C4 -116°; C2-C3-O7-C8 -167°; C3-O7-C8-C9 -3°; C8-C9-O10-C11 0° | 0.73
4: C1-C2-C3-C4 -121°; C2-C3-O7-C8 68°; C3-O7-C8-C9 -129°; C8-C9-O10-C11 -2° | 0.82
5: C1-C2-C3-C4 -122°; C2-C3-O7-C8 -69°; C3-O7-C8-C9 -132°; C8-C9-O10-C11 -2° | 0.89

C=C/C=C(\OC)C(=O)c1ccncc1:

1: C1-C2-C3-C4 180°; C3-C4-O5-C6 117°; C3-C4-C7-O8 -26°; C4-C7-C9-C10 -28° | 0.00
2: C1-C2-C3-C4 178°; C3-C4-O5-C6 -101°; C3-C4-C7-O8 161°; C4-C7-C9-C10 139° | 0.72

CC(C)[C@H](F)Cl:

conformer: shape; ΔE (kcal/mol)
1: C1-C2-C4-F5 -174°; 0.00
2: C1-C2-C4-F5 -178°; 0.19